Pair of linked rings of single atoms of Al and O, Al12O12, computed:

Start (Å):
Al 3.11 -0.00 0.07
Al 2.64 1.61 0.00
Al 1.42 2.68 0.05
Al 0.03 2.93 -0.06
Al -1.58 2.75 0.03
Al -2.58 1.50 -0.12
Al -2.97 0.10 -0.02
Al -2.76 -1.52 0.04
Al -1.60 -2.66 -0.10
Al 0.03 -3.02 0.07
Al 1.46 -2.63 -0.02
Al 2.66 -1.59 -0.08
O 6.30 -0.02 0.09
O 5.77 0.06 1.57
O 4.62 0.09 2.60
O 3.15 -0.02 3.07
O 1.50 -0.14 2.68
O 0.55 -0.04 1.47
O 0.19 0.02 -0.00
O 0.54 -0.18 -1.39
O 1.62 -0.05 -2.71
O 3.22 0.02 -3.02
O 4.68 0.01 -2.64
O 5.76 0.18 -1.58

Relaxed: Al12O2 and 5 O2
Energy released: 3123 kcal/mol, ±2%

Relaxed positions (Å):
Al (2.06, -0.02, 0.81); Al (1.90, 1.92, -1.06); Al (2.03, 2.82, 1.36); Al (-0.10, 1.54, 0.74); Al (-0.04, 4.21, 0.66); Al (-2.80, 1.93, -0.22); Al (-0.66, -0.88, -0.29); Al (-0.91, -3.45, 0.43); Al (0.45, -2.80, -1.74); Al (1.12, -2.30, 1.33); Al (1.68, -0.45, -1.88); Al (2.97, -2.52, -0.63); O (6.11, 0.01, 0.55); O (5.69, 0.19, 1.67); O (3.72, 0.52, 4.24); O (2.83, 0.23, 5.00); O (-0.45, 0.20, 4.63); O (-1.26, 0.49, 3.78); O (-1.55, 0.66, 0.00); O (-0.07, -1.01, -2.00); O (1.64, -0.55, -5.29); O (2.70, -0.49, -5.86); O (5.20, -0.15, -3.70); O (5.51, -0.05, -2.54)

Heated to 2200 K, 1.5 ps at each temperature: Al12O4 and 4 O2 (oxygen)


Pair of linked rings of single atoms of C and O, C12O12:

Start (Å):
C 2.42 0.10 -0.02
C 2.01 1.20 0.04
C 1.13 2.06 -0.03
C -0.01 2.24 0.05
C -1.31 2.02 0.02
C -2.00 1.21 -0.08
C -2.33 -0.11 -0.06
C -2.06 -1.19 -0.00
C -1.17 -2.03 0.06
C -0.04 -2.21 0.00
C 1.16 -1.79 0.03
C 2.05 -1.04 -0.12
O 4.94 0.04 -0.02
O 4.49 -0.03 1.12
O 3.67 -0.06 1.97
O 2.38 0.11 2.37
O 1.20 0.03 2.07
O 0.33 -0.03 1.22
O 0.22 -0.01 0.03
O 0.45 -0.07 -1.12
O 1.19 0.08 -2.12
O 2.50 0.00 -2.37
O 3.55 -0.01 -1.90
O 4.40 0.12 -1.22

Relaxed: C12, 2 O3 and 3 O2
Energy released: 4992 kJ/mol, ±2%

Relaxed positions (Å):
C 2.39 -0.30 0.22
C 2.09 0.89 0.33
C 1.08 1.81 0.28
C -0.09 2.17 0.11
C -1.36 1.76 -0.19
C -2.21 0.92 -0.46
C -2.47 -0.41 -0.67
C -2.16 -1.59 -0.76
C -1.16 -2.52 -0.70
C 0.01 -2.88 -0.53
C 1.28 -2.47 -0.24
C 2.14 -1.63 0.01
O 5.25 -0.08 0.94
O 5.34 1.13 0.58
O 4.70 1.98 1.27
O 2.21 1.23 3.57
O 1.33 1.00 4.36
O -1.20 -0.04 2.60
O -0.38 -0.83 2.20
O 0.37 -0.32 -2.58
O 0.73 0.88 -2.80
O 1.98 1.09 -2.92
O 4.45 -1.15 -2.35
O 4.88 -0.02 -2.37


Star of single atoms of H, Na and O, Na7H7O7:

Start (Å):
O (-0.01, 6.41, -0.16); H (-0.50, 4.57, 0.05); Na (-1.08, 2.94, -0.04); O (-1.73, 1.14, -0.02); H (-2.13, -0.59, -0.05); Na (-2.79, -2.40, -0.11); O (-3.41, -4.16, 0.02); H (-1.65, -3.63, 0.08); Na (-0.17, -2.60, 0.08); O (1.32, -1.47, -0.02); H (2.72, -0.49, 0.09); Na (4.28, 0.70, 0.03); O (5.69, 1.81, 0.02); H (2.84, 1.95, 0.01); Na (0.97, 1.95, -0.00); O (-2.73, 2.09, 0.02); H (-4.62, 2.04, 0.11); Na (-4.28, 0.66, -0.02); O (1.63, -3.54, 0.00); H (3.13, -4.74, 0.06); Na (2.85, -2.36, 0.07)

Relaxed: Na7H7O7
Energy released: 39.3 eV, ±2%

Heated to 2200 K, 1.5 ps at each temperature: Na7H5O6 and H2O (water)


Table of single atoms of C and F, C18F4:

Start (Å):
C (-2.57, -1.75, 0.03); C (-1.37, -1.82, -0.02); C (-0.18, -1.72, 0.02); C (1.21, -1.87, -0.05); C (2.36, -1.72, 0.03); C (2.68, -0.74, 0.02); C (2.64, 0.43, 0.06); C (2.67, 1.74, -0.05); C (1.34, 1.84, 0.01); C (0.19, 1.75, 0.13); C (-1.12, 1.71, -0.07); C (-2.56, 1.75, -0.05); C (-2.67, 0.76, -0.02); C (-2.60, -0.45, -0.02); F (-2.71, -1.74, -1.36); F (-2.62, -1.79, -2.60); C (-2.60, 1.74, -1.29); C (-2.54, 1.73, -2.57); F (2.57, -1.80, -1.36); F (2.64, -1.88, -2.64); C (2.69, 1.81, -1.30); C (2.60, 1.64, -2.63)

Relaxed: C18F3 and F
Energy released: 48.8 eV, ±2%


Wheel of single atoms of Be and O, Be18O9:

Start (Å):
O 4.51 -0.01 0.04
Be 4.15 1.61 0.02
Be 3.32 2.89 0.02
Be 2.27 3.95 -0.08
O 0.81 4.18 0.09
O -0.71 4.33 0.03
O -2.30 3.91 0.14
Be -3.36 2.85 -0.10
Be -4.02 1.49 -0.04
O -4.62 -0.00 0.03
O -4.19 -1.65 -0.02
O -3.48 -2.82 -0.03
Be -2.15 -3.86 0.07
Be -0.70 -4.23 0.01
Be 0.75 -4.37 0.03
Be 2.29 -3.87 -0.04
O 3.45 -2.85 0.03
Be 3.97 -1.51 -0.11
Be -2.99 0.03 -0.03
Be -1.51 -0.00 0.03
Be -0.06 -0.03 -0.01
Be 1.48 0.07 0.03
Be 2.95 0.10 -0.02
O 0.05 -3.04 -0.07
Be 0.10 -1.49 -0.07
Be -0.03 1.50 -0.06
Be 0.03 2.93 0.00

Relaxed: Be18O9
Energy released: 52.7 eV, ±2%


Wheel of single atoms of H and Li, H11Li15:

Start (Å):
H 3.79 1.42 -0.14
Li 3.04 2.45 0.11
H 2.13 3.81 0.06
Li 0.66 4.06 0.03
Li -0.79 3.97 0.17
H -2.01 3.64 0.04
Li -3.10 2.71 0.07
H -3.89 1.49 0.07
Li -4.28 0.00 0.06
Li -3.81 -1.43 -0.02
Li -3.21 -2.68 0.07
H -2.16 -3.68 -0.01
Li -0.71 -4.03 -0.06
Li 0.75 -4.05 0.04
Li 2.09 -3.55 -0.07
H 3.09 -2.53 0.05
H 3.91 -1.45 0.06
Li -2.82 -0.05 -0.07
Li -1.29 -0.05 -0.03
Li -0.09 -0.09 0.08
H 1.35 -0.03 -0.03
Li 2.74 -0.01 -0.02
Li -0.03 -2.76 -0.00
H 0.01 -1.36 -0.05
H -0.05 1.34 -0.07
H 0.03 2.80 -0.05

Relaxed: H8Li13, HLi2 and H2 (hydrogen)
Energy released: 857 kcal/mol, ±2%

Relaxed positions (Å):
H 4.02 2.52 0.27
Li 3.94 4.18 0.09
H 3.23 5.70 -0.06
Li 1.59 6.06 -0.14
Li -1.09 4.47 -0.41
H -1.96 3.05 -0.57
Li -2.42 1.53 0.00
H -4.01 0.98 0.78
Li -5.31 0.75 -0.32
Li -5.00 -1.94 -1.52
Li -3.88 -3.84 0.73
H -3.40 -5.36 1.33
Li -1.77 -5.53 0.94
Li 1.24 -6.14 0.12
Li 3.48 -4.71 -0.93
H 4.07 -0.61 0.53
H 4.61 -0.09 0.48
Li -3.34 -0.68 0.83
Li -1.79 -1.88 -0.88
Li 0.12 -0.40 -0.09
H 1.39 0.51 0.54
Li 2.88 1.27 0.44
Li 0.64 -3.48 -0.59
H -0.05 -1.96 -1.02
H -1.77 -0.24 0.02
H -0.05 5.78 -0.25

Heated to 2200 K, 1.5 ps at each temperature: H2Li6, H2Li4, HLi2, 2 HLi, H2 (hydrogen) and 3 other small pieces